**Enthalpies of isomers, calculated (gas phase, 298.15 K)**

**C6H8F2O (±0.008 eV)**

isomer: relative enthalpy (eV)
O=C[C@H](/C=C\CF)CF: 0.044
O=C[C@H](/C=C/CF)CF: 0.000

**C10H17N3O2SSi (±0.012 eV)**

C[Si](C)(C/C=N/O)CC(=O)c1ncsc1CN: 0.000
C[Si](C)(C/C=N\O)CC(=O)c1ncsc1CN: 0.077

**C10H18O2 (±0.01 eV)**

CC/C(O)=C\C(=O)CC(C)(C)C: 0.449
CC/C(O)=C/C(=O)CC(C)(C)C: 0.000

**C15H20N4O3S (±0.04 eV)**

c1onnc1S[C@H]1CCCOC[C@@H]1N[C@H]1CCCc2conc21: 3.790
NS(=O)(=O)[C@H](CN1CCCCCO1)c1ccc2nnccc2c1: 2.604
CSCN(C)[C@]1(NC(=O)c2c[nH]c3cnccc23)OCC[C@H]1O: 0.000
O=S(=O)(CN(c1cnoc1)c1cccnn1)C1CCCCCC1: 3.024